A relaxed molecule, calculated positions (Å). Atoms in no particular order

27
C11H16
C 1.151 -1.900 2.697
H -1.953 1.471 -0.821
H -2.643 0.993 -3.073
H 1.935 -2.639 2.652
C 0.575 0.369 -1.133
C 1.129 -0.836 1.626
H 2.567 -0.272 3.231
C -2.683 -0.056 -2.807
H -1.006 -0.501 1.826
H 1.928 -0.876 0.902
C 1.527 -0.491 3.042
C -0.182 -0.385 1.127
C 1.859 1.083 -0.818
C -0.455 0.123 -0.083
H 2.003 1.409 0.200
C 0.792 1.780 -1.615
C -1.877 0.435 -0.482
H 0.197 -2.265 3.045
H -2.388 -1.526 -1.349
H 0.627 -0.382 -1.911
H -2.526 0.319 0.388
H 0.959 1.938 -2.669
H 0.241 2.564 -1.116
H 0.825 0.090 3.621
H -3.007 -0.751 -3.568
H 2.755 0.768 -1.330
C -2.348 -0.467 -1.585

Bonds of each atom but hydrogen, with their lengths:
C1: H4 1.078, C6 1.510, C11 1.499, H18 1.079
C5: C13 1.503, C14 1.491, C16 1.507, H20 1.083
C6: C1 1.510, H10 1.079, C11 1.511, C12 1.473
C8: H3 1.083, H25 1.080, C27 1.332
C11: C1 1.499, C6 1.511, H7 1.079, H24 1.080
C12: C6 1.473, H9 1.087, C14 1.340
C13: C5 1.503, H15 1.079, C16 1.503, H26 1.079
C14: C5 1.491, C12 1.340, C17 1.510
C16: C5 1.507, C13 1.503, H22 1.079, H23 1.080
C17: H2 1.093, C14 1.510, H21 1.092, C27 1.501
C27: C8 1.332, C17 1.501, H19 1.086

Double bonds: C8=C27, C12=C14

SMILES: C=CC/C(=C/C1CC1)C1CC1

Atoms in the order of the SMILES: C8, C27, C17, C14, C12, C6, C1, C11, C5, C13, C16